Computed isomers (isolated molecules, 298.15 K):

C6H7F3O2 (±0.2 kcal/mol):

| isomer | ΔH relative to the lowest isomer listed (kcal/mol) |
| --- | --- |
| C[C@@H]1C[C@@H](C(F)(F)F)C(=O)O1 | 0.1 |
| C[C@@H]1C[C@H](C(F)(F)F)C(=O)O1 | 0.0 |

C10H7N5S (±0.7 kcal/mol):

| isomer | ΔH relative to the lowest isomer listed (kcal/mol) |
| --- | --- |
| c1ncc(Sc2cc3cnncc3[nH]2)cn1 | 24.6 |
| c1ccc2c(Nc3csnn3)ncnc2c1 | 0.8 |
| C(=N\c1cccc2nsnc12)/c1ncc[nH]1 | 0.0 |

C8H17Cl (±0.4 kcal/mol):

| isomer | ΔH relative to the lowest isomer listed (kcal/mol) |
| --- | --- |
| CC(C)CCCCCCl | 4.5 |
| CC(C)(C)C(C)(C)CCl | 3.8 |
| C[C@@H](CCCl)C(C)(C)C | 3.6 |
| CC(C)(C)CCCCCl | 2.3 |
| CC[C@@H](Cl)CC(C)(C)C | 0.9 |
| CC(C)(C)CC(C)(C)Cl | 0.8 |
| CCC[C@@H](Cl)C(C)(C)C | 0.2 |
| CC(C)C[C@@H](Cl)C(C)C | 0.0 |

C15H19ClN4O2 (±0.3 kcal/mol):

| isomer | ΔH relative to the lowest isomer listed (kcal/mol) |
| --- | --- |
| OCCc1ccccc1[C@@](Cl)(N[C@H]1CCON1)c1cn[nH]c1 | 3.5 |
| OCCc1ccccc1[C@@](Cl)(N[C@@H]1CCON1)c1cn[nH]c1 | 0.0 |